## Geometry (computed, gas phase, Å, at the energy minimum)

### C#C[C@H](CC=O)Cc1cccs1, C10H10OS

Rotational constants (GHz): 1.064, 0.728, 0.492

22
C#C[C@H](CC=O)Cc1cccs1 C10H10OS
C 0.208 1.569 0.947
H 1.168 -1.791 -3.325
C 1.017 1.384 2.199
C 1.127 -1.660 -2.255
H 2.007 1.872 2.195
H -0.025 2.635 0.874
H -1.759 -1.291 0.735
H -1.003 -1.095 -2.003
H 3.204 -2.132 -1.702
C -2.552 1.500 -1.182
O 0.642 0.773 3.171
H 0.842 1.342 0.086
C 2.203 -1.842 -1.434
H -3.136 1.805 -2.015
H -1.638 0.944 1.824
C -0.047 -1.291 -1.541
C -1.076 0.742 0.910
H -0.423 -1.070 1.856
C -0.807 -0.781 0.879
C 0.153 -1.199 -0.190
C -1.894 1.157 -0.232
S 1.788 -1.570 0.204

### O=C(O)CN(S)C(=O)O, C3H5NO4S

Rotational constants (GHz): 2.029, 1.095, 0.846

14
O=C(O)CN(S)C(=O)O C3H5NO4S
O 2.603 -0.051 0.955
H 0.404 1.253 1.249
O -1.465 -0.087 1.722
C -1.656 -0.049 0.537
H -0.253 -0.889 -2.106
C 0.554 0.867 0.245
H 1.037 1.633 -0.359
O 1.209 -1.418 -0.156
S -0.820 0.330 -2.010
H 3.137 -0.856 0.957
H -2.712 -0.413 -0.987
O -2.772 -0.513 -0.026
C 1.461 -0.341 0.315
N -0.727 0.533 -0.336

### COC(=O)[C@@H]1CC[C@@H]([N+](=O)[O-])CC1, C8H13NO4

Rotational constants (GHz): 2.452, 0.340, 0.325

26
COC(=O)[C@@H]1CC[C@@H]([N+](=O)[O-])CC1 C8H13NO4
O -4.507 0.754 0.330
C 0.693 0.141 -0.065
H 0.361 -1.440 1.375
O 2.078 -0.753 -1.831
H -2.091 -1.043 1.632
H 4.490 -0.937 -0.885
C -1.330 1.556 -0.520
O 2.784 -0.878 0.296
H -1.896 2.083 -1.288
H 4.546 -1.769 0.694
C -0.196 -0.918 0.599
N -3.413 1.122 0.731
H 0.548 1.677 -1.572
H -0.363 0.228 -1.926
O -3.230 1.966 1.595
C -0.085 0.913 -1.122
C 1.908 -0.527 -0.660
C 3.946 -1.564 -0.185
H -0.483 -1.659 -0.152
H -1.170 0.417 1.990
C -1.445 -0.280 1.197
H 1.043 0.824 0.713
C -2.198 0.486 0.121
H -1.053 2.282 0.246
H -2.599 -0.192 -0.630
H 3.661 -2.487 -0.682

### OB(O)c1nnc(Oc2cnnnc2)[nH]1, C5H5BN6O3

Rotational constants (GHz): 2.555, 0.242, 0.221

20
OB(O)c1nnc(Oc2cnnnc2)[nH]1 C5H5BN6O3
H 1.114 -0.258 -5.189
B 0.864 -1.076 -3.447
C -0.862 2.093 2.787
H -0.926 3.054 2.296
O 1.158 -2.328 -3.861
N -0.999 0.924 4.757
H -0.320 -1.193 2.368
O -0.391 1.113 0.731
N 0.177 0.394 -1.383
O 0.877 -0.014 -4.291
H 1.101 -2.960 -3.138
C 0.495 -0.809 -1.957
N -1.065 2.075 4.098
H 0.131 1.295 -1.826
N 0.096 -1.168 0.165
C -0.053 0.102 -0.085
C -0.580 0.939 2.076
C -0.527 -0.232 2.807
N 0.450 -1.748 -1.040
N -0.740 -0.201 4.132

### COOc1ccc(C(F)(F)F)cc1, C8H7F3O2

Rotational constants (GHz): 2.296, 0.354, 0.332

20
COOc1ccc(C(F)(F)F)cc1 C8H7F3O2
C -0.795 -1.715 -0.138
C -1.141 -0.943 -1.248
H -0.779 0.887 -2.317
F -2.759 -3.003 -0.208
O 1.982 2.314 0.091
C -1.446 -3.048 0.054
F -0.928 -3.979 -0.763
C -0.523 0.273 -1.466
C 0.171 -1.262 0.746
H 2.162 3.663 1.543
H 0.513 2.997 1.386
C 0.448 0.718 -0.567
H 1.560 0.314 1.219
O 0.993 1.933 -0.885
H -1.896 -1.294 -1.936
C 0.802 -0.038 0.540
H 0.438 -1.859 1.605
F -1.305 -3.505 1.302
C 1.386 3.357 0.844
H 1.116 4.190 0.198